## Isomers (computed, gas phase, 298.15 K)

### C7H8N2O (±0.5 kcal/mol)

| isomer | ΔH relative to the lowest isomer listed (kcal/mol) |
| --- | --- |
| CC(=O)c1ccc(N)nc1 | 0.0 |
| NCc1ccc(C=O)cn1 | 17.5 |
| NCc1ccc(C=O)nc1 | 18.1 |

### C8H8ClFO (±0.5 kcal/mol)

| isomer | ΔH relative to the lowest isomer listed (kcal/mol) |
| --- | --- |
| O[C@@H](F)Cc1ccc(Cl)cc1 | 0.0 |
| O[C@@H](CCl)c1ccc(F)cc1 | 7.5 |
| FCOCc1ccc(Cl)cc1 | 15.1 |

### C4H6N2 (±0.16 kcal/mol)

| isomer | ΔH relative to the lowest isomer listed (kcal/mol) |
| --- | --- |
| CC#C/C=N\N | 0.0 |
| CC#C/C=N/N | 3.1 |

### C13H18F3N3O2 (±0.3 kcal/mol)

| isomer | ΔH relative to the lowest isomer listed (kcal/mol) |
| --- | --- |
| OCC[C@@]12CC[C@@H](Cn3cncn3)[C@H](OC(F)(F)F)[C@@H]1C2 | 0.0 |
| OCC[C@@]12CC[C@@H](Cn3cncn3)[C@@H](OC(F)(F)F)[C@@H]1C2 | 0.7 |